# Effects of one substituent, calculated (isolated molecules, 298.15 K, ±0.6 kcal/mol)

## Bond dissociation enthalpy

{"substituent": "formyl", "molecule": "O=CCC(=O)Nc1cccc(-c2ccccc2)c1", "product": "[NH]C(=O)CC=O + [c]1cccc(-c2ccccc2)c1", "bond_dissociation_enthalpy_kcal_per_mol": 112.8}
{"substituent": "hydroxy", "molecule": "O=C(CO)Nc1cccc(-c2ccccc2)c1", "product": "[NH]C(=O)CO + [c]1cccc(-c2ccccc2)c1", "bond_dissociation_enthalpy_kcal_per_mol": 111.0}
{"substituent": "methyl", "molecule": "CCC(=O)Nc1cccc(-c2ccccc2)c1", "product": "CCC([NH])=O + [c]1cccc(-c2ccccc2)c1", "bond_dissociation_enthalpy_kcal_per_mol": 109.7}
{"substituent": "amino", "molecule": "NCC(=O)Nc1cccc(-c2ccccc2)c1", "product": "[NH]C(=O)CN + [c]1cccc(-c2ccccc2)c1", "bond_dissociation_enthalpy_kcal_per_mol": 112.6}
{"substituent": "methylthio", "molecule": "CSCC(=O)Nc1cccc(-c2ccccc2)c1", "product": "CSCC([NH])=O + [c]1cccc(-c2ccccc2)c1", "bond_dissociation_enthalpy_kcal_per_mol": 112.3}
{"substituent": "vinyl", "molecule": "C=CCC(=O)Nc1cccc(-c2ccccc2)c1", "product": "C=CCC([NH])=O + [c]1cccc(-c2ccccc2)c1", "bond_dissociation_enthalpy_kcal_per_mol": 112.0}
{"substituent": "fluoro", "molecule": "O=C(CF)Nc1cccc(-c2ccccc2)c1", "product": "[NH]C(=O)CF + [c]1cccc(-c2ccccc2)c1", "bond_dissociation_enthalpy_kcal_per_mol": 114.6}
{"substituent": "chloro", "molecule": "O=C(CCl)Nc1cccc(-c2ccccc2)c1", "product": "[NH]C(=O)CCl + [c]1cccc(-c2ccccc2)c1", "bond_dissociation_enthalpy_kcal_per_mol": 113.3}

{"substituent": "vinyl", "molecule": "C=CC(N)C(=O)NCOC(F)(F)F", "product": "C=CC(N)[C]=O + [NH]COC(F)(F)F", "bond_dissociation_enthalpy_kcal_per_mol": 98.3}
{"substituent": "carbamoyl", "molecule": "NC(=O)C(N)C(=O)NCOC(F)(F)F", "product": "NC(=O)C(N)[C]=O + [NH]COC(F)(F)F", "bond_dissociation_enthalpy_kcal_per_mol": 104.3}
{"substituent": "H", "molecule": "NCC(=O)NCOC(F)(F)F", "product": "NC[C]=O + [NH]COC(F)(F)F", "bond_dissociation_enthalpy_kcal_per_mol": 98.2}
{"substituent": "formyl", "molecule": "NC(C=O)C(=O)NCOC(F)(F)F", "product": "NC([C]=O)C=O + [NH]COC(F)(F)F", "bond_dissociation_enthalpy_kcal_per_mol": 101.5}
{"substituent": "trimethylsilyl", "molecule": "C[Si](C)(C)C(N)C(=O)NCOC(F)(F)F", "product": "C[Si](C)(C)C(N)[C]=O + [NH]COC(F)(F)F", "bond_dissociation_enthalpy_kcal_per_mol": 99.0}
{"substituent": "cyanomethyl", "molecule": "N#CCC(N)C(=O)NCOC(F)(F)F", "product": "N#CCC(N)[C]=O + [NH]COC(F)(F)F", "bond_dissociation_enthalpy_kcal_per_mol": 99.5}

## Proton affinity

{"substituent": "cyclopropyl", "molecule": "O=C(O)c1ccc2ccc(C3CC3)nc2c1", "product": "O=C(O)c1ccc2ccc(C3CC3)[nH+]c2c1", "proton_affinity_kcal_per_mol": 228.2}
{"substituent": "carboxy", "molecule": "O=C(O)c1ccc2ccc(C(=O)O)nc2c1", "product": "O=C(O)c1ccc2ccc(C(=O)O)[nH+]c2c1", "proton_affinity_kcal_per_mol": 220.1}
{"substituent": "chloro", "molecule": "O=C(O)c1ccc2ccc(Cl)nc2c1", "product": "O=C(O)c1ccc2ccc(Cl)[nH+]c2c1", "proton_affinity_kcal_per_mol": 217.9}
{"substituent": "tert-butyl", "molecule": "CC(C)(C)c1ccc2ccc(C(=O)O)cc2n1", "product": "CC(C)(C)c1ccc2ccc(C(=O)O)cc2[nH+]1", "proton_affinity_kcal_per_mol": 231.1}
{"substituent": "methylsulfonyl", "molecule": "CS(=O)(=O)c1ccc2ccc(C(=O)O)cc2n1", "product": "CS(=O)(=O)c1ccc2ccc(C(=O)O)cc2[nH+]1", "proton_affinity_kcal_per_mol": 217.3}
{"substituent": "methoxycarbonyl", "molecule": "COC(=O)c1ccc2ccc(C(=O)O)cc2n1", "product": "COC(=O)c1ccc2ccc(C(=O)O)cc2[nH+]1", "proton_affinity_kcal_per_mol": 226.7}
{"substituent": "hydroxy", "molecule": "O=C(O)c1ccc2ccc(O)nc2c1", "product": "O=C(O)c1ccc2ccc(O)[nH+]c2c1", "proton_affinity_kcal_per_mol": 219.9}
{"substituent": "bromo", "molecule": "O=C(O)c1ccc2ccc(Br)nc2c1", "product": "O=C(O)c1ccc2ccc(Br)[nH+]c2c1", "proton_affinity_kcal_per_mol": 218.6}